Calculated geometry (gas phase, Å, at the energy minimum)

28
C9H15BO3
O -1.4940 -0.0134 -1.7967
O -1.4091 3.1053 1.0626
C -1.3517 -2.5571 -0.9655
C 1.0160 -1.8743 -1.2499
H -2.2994 -2.3817 -0.4565
C -0.3739 1.0503 -0.0388
H 0.8647 -1.7298 -2.3192
H 3.1826 3.1472 2.0244
H -2.3637 1.5777 -1.5164
H 0.1036 -2.8428 1.2093
C -0.0816 -1.7846 1.0219
H 0.8251 3.1486 1.3359
H -1.5200 -2.4609 -2.0345
H 1.8481 -1.2480 -0.9337
H -0.9753 -1.4977 1.5769
C 1.4638 2.3044 1.1248
C 0.8896 1.1643 0.4346
C -0.2795 -1.5784 -0.4812
C -0.7510 -0.1574 -0.8324
H -1.0284 -3.5751 -0.7475
H 3.3935 1.4599 1.3011
H 1.2982 -2.9143 -1.0819
H 1.5915 0.3548 0.2673
H -2.1319 3.7329 0.9856
C 2.7492 2.3058 1.5045
H 0.7557 -1.2218 1.4249
O -2.4605 2.2889 -0.8635
B -1.4615 2.1969 0.0440

Structure: C=C/C=C(\B(O)O)C(=O)C(C)(C)C

19
C6H8BFO3
C 0.9560 -1.7858 2.4154
H -1.9148 1.1139 -2.2701
H -3.4085 1.8039 0.6315
C 0.3030 0.2921 -1.4663
H -0.9625 -0.1874 1.7090
H 2.1741 0.8932 -2.2547
O -2.4651 1.4360 -1.5433
F 2.3373 0.7740 -0.2527
C -0.2416 -0.3070 0.9063
H 1.7622 -2.4651 2.6481
H 2.1761 -0.7436 -1.5702
C 1.8216 0.2793 -1.4293
H 1.5862 -1.4370 0.4524
C -0.5296 0.3418 -0.2484
O -0.2003 0.3118 -2.5814
H 0.2339 -1.5796 3.1941
O -2.5662 1.3786 0.8052
B -1.9130 1.0908 -0.3558
C 0.8513 -1.2100 1.2102

Structure: C=C/C=C(/B(O)O)C(=O)CF

19
C6H8BFO3
C 1.0328 0.1261 -1.7740
C -1.1804 0.0275 1.3292
H -3.2362 -0.4636 1.4939
O 1.4668 0.1506 2.6845
H 2.0490 0.0770 -1.4154
H -2.8752 0.6689 0.1691
C -0.0448 0.0602 -0.8082
O 2.6006 -0.3086 0.6920
C -2.5408 -0.2283 0.6932
C 0.0692 -0.0204 0.5431
O -1.1954 0.3162 2.5198
H 1.5590 0.2904 -3.8163
H -0.2515 0.2828 -3.4457
B 1.4303 -0.0559 1.3483
H 0.5711 0.3171 3.0157
C 0.7676 0.2401 -3.0837
H 3.3352 -0.3037 1.3103
H -1.0339 0.1020 -1.2517
F -2.5236 -1.2784 -0.2042

Structure: C=C/C=C(\B(O)O)C(=O)CF

21
C6H10BNO3
O 0.8364 -2.4542 0.1604
H 0.8593 -1.9953 -2.1920
O -1.0041 -2.3987 2.1463
H -0.6769 1.4432 1.4425
C 0.8053 3.0902 0.1005
H -2.4521 -0.7854 3.1604
H 0.1835 3.5546 0.8544
C 0.7571 -1.0249 -1.7000
C 0.7644 1.7669 -0.1054
H -0.0120 0.0394 -3.2562
C 0.4848 -1.3502 -0.2389
N -0.2323 -0.1326 -2.2852
H -1.1490 -0.5593 -2.2643
B -1.1118 -1.0913 1.8087
H 1.3911 1.3276 -0.8653
H 1.4525 3.7318 -0.4786
H 1.7383 -0.5452 -1.7465
C -0.1011 0.9159 0.6877
O -2.0007 -0.2947 2.4707
H -0.2955 -2.8054 1.6263
C -0.2372 -0.4324 0.6747

Structure: C=C/C=C(/B(O)O)C(=O)CN